**House of single atoms of H, H16, computed**

Start (Å):
H (-1.97, 0.17, -0.05); H (-1.03, 0.08, -0.03); H (-0.11, 0.04, 0.04); H (0.73, 0.06, 0.09); H (1.60, 0.12, 0.04); H (1.84, 0.73, 0.04); H (1.99, 1.62, -0.01); H (1.88, 2.49, 0.00); H (1.45, 3.11, -0.04); H (0.91, 3.87, -0.08); H (0.08, 4.48, 0.07); H (-0.64, 3.94, -0.00); H (-1.22, 3.43, 0.05); H (-1.69, 2.65, -0.01); H (-2.06, 1.82, -0.02); H (-1.96, 0.91, 0.08)

Relaxed: 8 H2
Energy released: 13.8 eV, ±2%